Calculated vibrations (isolated molecules, harmonic)

COc1cc([C@H](NN)[C@@H]2CCSN2)cc([C@H](C)n2cccn2)c1, C16H23N5OS:

Frequencies (harmonic, cm-1): 9, 18, 29, 42, 52, 61, 80, 96, 108, 129, 136, 150, 173, 208, 212, 239, 245, 248, 267, 281, 289, 298, 326, 365, 372, 418, 464, 484, 497, 520, 540, 579, 599, 637, 650, 661, 674, 699, 702, 718, 740, 763, 777, 835, 846, 848, 872, 887, 894, 906, 914, 924, 935, 946, 957, 973, 978, 1010, 1012, 1033, 1036, 1066, 1077, 1083, 1097, 1106, 1117, 1127, 1135, 1160, 1168, 1182, 1196, 1200, 1211, 1213, 1226, 1247, 1263, 1274, 1279, 1299, 1309, 1321, 1334, 1356, 1360, 1366, 1381, 1390, 1399, 1411, 1419, 1439, 1472, 1485, 1486, 1493, 1503, 1505, 1506, 1507, 1508, 1512, 1520, 1551, 1650, 1661, 1675, 2929, 3023, 3039, 3046, 3054, 3074, 3077, 3092, 3111, 3128, 3134, 3136, 3158, 3185, 3203, 3211, 3251, 3259, 3278, 3447, 3456, 3493, 3580
Zero-point energy: 243.0 kcal/mol
Entropy at 298.15 K (vibrations below 60 cm^-1 counted as 60): 660.4 J/(mol K)
Rotational constants (GHz): 0.394, 0.121, 0.111

COc1cc([C@H](O)[C@@H]2CC[C@H]3CCC[C@H]32)c2c[nH]nc2c1, C17H22N2O2:

Frequencies (harmonic, cm-1): 26, 32, 44, 78, 95, 141, 147, 162, 179, 198, 218, 234, 255, 262, 294, 328, 338, 366, 387, 389, 424, 446, 477, 543, 551, 565, 587, 590, 635, 639, 650, 676, 708, 724, 761, 802, 811, 830, 838, 838, 871, 883, 903, 921, 935, 944, 953, 963, 969, 999, 1017, 1045, 1053, 1064, 1067, 1076, 1084, 1095, 1099, 1141, 1160, 1176, 1183, 1184, 1197, 1216, 1221, 1228, 1239, 1256, 1262, 1282, 1290, 1298, 1307, 1312, 1327, 1331, 1341, 1345, 1348, 1358, 1364, 1371, 1379, 1401, 1424, 1426, 1475, 1490, 1492, 1496, 1497, 1504, 1506, 1512, 1513, 1519, 1558, 1619, 1680, 2987, 3012, 3021, 3022, 3026, 3031, 3036, 3039, 3053, 3068, 3087, 3089, 3095, 3098, 3100, 3110, 3158, 3184, 3231, 3278, 3670, 3827
Zero-point energy: 232.5 kcal/mol
Entropy at 298.15 K (vibrations below 60 cm^-1 counted as 60): 568.5 J/(mol K)
Rotational constants (GHz): 0.565, 0.180, 0.156

COc1cc(C)c(/C=C/c2ccccc2)cn1, C15H15NO:

Frequencies (harmonic, cm-1): 22, 43, 49, 95, 108, 134, 164, 175, 199, 229, 238, 244, 278, 350, 389, 409, 451, 460, 479, 507, 556, 596, 624, 628, 638, 702, 754, 769, 772, 812, 852, 863, 875, 881, 930, 949, 954, 986, 987, 1005, 1017, 1019, 1050, 1062, 1079, 1101, 1164, 1173, 1185, 1199, 1202, 1224, 1235, 1274, 1304, 1322, 1337, 1340, 1355, 1366, 1411, 1427, 1481, 1483, 1493, 1494, 1497, 1510, 1528, 1536, 1602, 1626, 1650, 1657, 1687, 3039, 3056, 3104, 3133, 3135, 3147, 3161, 3168, 3172, 3174, 3180, 3190, 3197, 3203, 3208
Zero-point energy: 165.1 kcal/mol
Entropy at 298.15 K (vibrations below 60 cm^-1 counted as 60): 520.9 J/(mol K)
Rotational constants (GHz): 1.409, 0.173, 0.158

COc1cc(C)c(/C=C\c2ccccc2)cn1, C15H15NO:

Frequencies (harmonic, cm-1): 29, 30, 46, 97, 118, 136, 145, 189, 208, 224, 232, 253, 328, 354, 405, 411, 461, 464, 496, 521, 570, 598, 626, 626, 694, 708, 737, 760, 771, 778, 792, 859, 870, 880, 937, 948, 963, 989, 991, 1005, 1017, 1018, 1049, 1062, 1076, 1101, 1157, 1172, 1185, 1188, 1200, 1203, 1229, 1248, 1276, 1319, 1329, 1343, 1358, 1409, 1424, 1438, 1479, 1482, 1491, 1493, 1496, 1510, 1527, 1536, 1601, 1623, 1649, 1659, 1682, 3039, 3054, 3103, 3132, 3135, 3138, 3158, 3166, 3172, 3175, 3182, 3190, 3198, 3200, 3208
Zero-point energy: 165.2 kcal/mol
Entropy at 298.15 K (vibrations below 60 cm^-1 counted as 60): 516.7 J/(mol K)
Rotational constants (GHz): 0.740, 0.299, 0.237

COc1cc(C)c2cc(P(C)C)cnc2c1, C13H16NOP:

Frequencies (harmonic, cm-1): 33, 47, 97, 115, 133, 158, 178, 189, 196, 210, 216, 229, 242, 273, 277, 307, 377, 388, 402, 430, 499, 521, 538, 564, 586, 601, 678, 679, 690, 723, 795, 822, 826, 866, 884, 887, 914, 937, 938, 968, 970, 978, 1008, 1064, 1083, 1091, 1123, 1183, 1184, 1225, 1235, 1251, 1299, 1317, 1330, 1372, 1383, 1394, 1420, 1453, 1465, 1468, 1474, 1478, 1479, 1489, 1493, 1505, 1505, 1517, 1521, 1621, 1633, 1668, 3027, 3029, 3031, 3038, 3097, 3100, 3116, 3116, 3129, 3129, 3134, 3148, 3162, 3179, 3190, 3230
Zero-point energy: 164.3 kcal/mol
Entropy at 298.15 K (vibrations below 60 cm^-1 counted as 60): 528.9 J/(mol K)
Rotational constants (GHz): 1.094, 0.237, 0.205

COc1cc(C)cc([C@H](c2cc(C(N)=O)[nH]c2CN)[N+](=O)[O-])c1N, C15H19N5O4:

Frequencies (harmonic, cm-1): 23, 30, 35, 47, 57, 58, 63, 86, 106, 117, 127, 142, 148, 166, 197, 205, 216, 228, 241, 268, 274, 288, 319, 324, 337, 357, 375, 386, 401, 422, 469, 486, 506, 533, 550, 560, 585, 594, 621, 632, 650, 673, 689, 727, 733, 762, 771, 777, 788, 833, 842, 847, 858, 871, 886, 919, 959, 986, 999, 1005, 1035, 1064, 1068, 1096, 1108, 1127, 1169, 1179, 1184, 1185, 1200, 1204, 1223, 1274, 1282, 1293, 1311, 1329, 1330, 1345, 1387, 1398, 1402, 1419, 1426, 1460, 1463, 1487, 1495, 1497, 1505, 1514, 1517, 1518, 1536, 1540, 1608, 1614, 1633, 1639, 1648, 1664, 1676, 1743, 3024, 3035, 3038, 3077, 3085, 3094, 3099, 3127, 3159, 3184, 3201, 3230, 3512, 3534, 3602, 3603, 3617, 3644, 3735
Zero-point energy: 216.7 kcal/mol
Entropy at 298.15 K (vibrations below 60 cm^-1 counted as 60): 689.6 J/(mol K)
Rotational constants (GHz): 0.349, 0.153, 0.136